Proton affinities, calculated (isolated molecules, 298.15 K, machine-learned potential, ±0.5 kcal/mol)

CCC(=O)C=C(C)O:

ion formed	atom	proton affinity (kcal/mol)
CCC(=[OH+])C=C(C)O	O	207.3

C=CC(=O)OCCN:

ion formed	atom	proton affinity (kcal/mol)
C=CC(=O)OCC[NH3+]	N	225.6